Computed proton affinities (gas phase, 298.15 K, machine-learned potential, ±2 kJ/mol):

CS(=O)(=O)c1cccc(C=CC[N+](=O)[O-])c1

{"ion_formed": "CS(=O)(=[OH+])c1cccc(C=CC[N+](=O)[O-])c1", "atom": "O", "proton_affinity_kj_per_mol": 851}

CSCC=Cc1cccc(C(=O)O)c1

{"ion_formed": "C[SH+]CC=Cc1cccc(C(=O)O)c1", "atom": "S", "proton_affinity_kj_per_mol": 848}
{"ion_formed": "CSCC=Cc1cccc(C(O)=[OH+])c1", "atom": "O", "proton_affinity_kj_per_mol": 832}

CSCC=Cc1cccc(C(C)C)c1

{"ion_formed": "C[SH+]CC=Cc1cccc(C(C)C)c1", "atom": "S", "proton_affinity_kj_per_mol": 857}

CSCC=Cc1cccc(C2CC2)c1

{"ion_formed": "C[SH+]CC=Cc1cccc(C2CC2)c1", "atom": "S", "proton_affinity_kj_per_mol": 856}

CSCC=Cc1cccc(CO)c1

{"ion_formed": "C[SH+]CC=Cc1cccc(CO)c1", "atom": "S", "proton_affinity_kj_per_mol": 861}
{"ion_formed": "CSCC=Cc1cccc(C[OH2+])c1", "atom": "O", "proton_affinity_kj_per_mol": 803}

CSCC=Cc1cccc(Cc2ccccc2)c1

{"ion_formed": "C[SH+]CC=Cc1cccc(Cc2ccccc2)c1", "atom": "S", "proton_affinity_kj_per_mol": 862}

CSCC=Cc1cccc(Cl)c1

{"ion_formed": "C[SH+]CC=Cc1cccc(Cl)c1", "atom": "S", "proton_affinity_kj_per_mol": 847}

CSCC=Cc1cccc(N(C)C)c1

{"ion_formed": "CSCC=Cc1cccc([NH+](C)C)c1", "atom": "N", "proton_affinity_kj_per_mol": 947}
{"ion_formed": "C[SH+]CC=Cc1cccc(N(C)C)c1", "atom": "S", "proton_affinity_kj_per_mol": 865}

CSCC=Cc1cccc(N)c1

{"ion_formed": "CSCC=Cc1cccc([NH3+])c1", "atom": "N", "proton_affinity_kj_per_mol": 885}
{"ion_formed": "C[SH+]CC=Cc1cccc(N)c1", "atom": "S", "proton_affinity_kj_per_mol": 863}

CSCC=Cc1cccc(NC(C)=O)c1

{"ion_formed": "CSCC=Cc1cccc(NC(C)=[OH+])c1", "atom": "O", "proton_affinity_kj_per_mol": 891}
{"ion_formed": "C[SH+]CC=Cc1cccc(NC(C)=O)c1", "atom": "S", "proton_affinity_kj_per_mol": 867}

CSCC=Cc1cccc(SC)c1

{"ion_formed": "CSc1cccc(C=CC[SH+]C)c1", "atom": "S", "proton_affinity_kj_per_mol": 859}
{"ion_formed": "CSCC=Cc1cccc([SH+]C)c1", "atom": "S", "proton_affinity_kj_per_mol": 845}

CSCC=Cc1cccc([N+](=O)[O-])c1

{"ion_formed": "C[SH+]CC=Cc1cccc([N+](=O)[O-])c1", "atom": "S", "proton_affinity_kj_per_mol": 836}